Computed electron affinities of radicals (isolated molecules, 298.15 K, from a machine-learned potential, ±2 kJ/mol)

radical                            anion                               electron affinity (kJ/mol)
CN(C[O])C(=O)CCl                   CN(C[O-])C(=O)CCl                   277
CN(CO)C(=O)[CH]Cl                  CN(CO)C(=O)[CH-]Cl                  208
CN(C[O])C(=O)CN                    CN(C[O-])C(=O)CN                    264
CN(CO)C(=O)[CH]N                   CN(CO)C(=O)[CH-]N                   121
CN(C[O])C(=O)CO                    CN(C[O-])C(=O)CO                    297
CN(CO)C(=O)[CH]O                   CN(CO)C(=O)[CH-]O                   138
CN(CO)C(=O)C[O]                    CN(CO)C(=O)C[O-]                    295
CN(CO)C(=O)[CH]S                   CN(CO)C(=O)[CH-]S                   171
CN(CO)C(=O)C[S]                    CN(CO)C(=O)C[S-]                    282
CN(C[O])C(=O)Cc1ccc(C(F)(F)F)cc1   CN(C[O-])C(=O)Cc1ccc(C(F)(F)F)cc1   296
CN(CO)C(=O)[CH]c1ccc(C(F)(F)F)cc1  CN(CO)C(=O)[CH-]c1ccc(C(F)(F)F)cc1  246
CN([CH]S(C)(=O)=O)C(=O)CC(=O)O     CN([CH-]S(C)(=O)=O)C(=O)CC(=O)O     268
[CH2]S(=O)(=O)CN(C)C(=O)CC(=O)O    [CH2-]S(=O)(=O)CN(C)C(=O)CC(=O)O    277
CN(CS(C)(=O)=O)C(=O)[CH]C(=O)O     CN(CS(C)(=O)=O)C(=O)[CH-]C(=O)O     336
CN(CS(C)(=O)=O)C(=O)CC([O])=O      CN(CS(C)(=O)=O)C(=O)CC(=O)[O-]      420
CN([CH]S(C)(=O)=O)C(=O)CC(C)(C)C   CN([CH-]S(C)(=O)=O)C(=O)CC(C)(C)C   227
[CH2]S(=O)(=O)CN(C)C(=O)CC(C)(C)C  [CH2-]S(=O)(=O)CN(C)C(=O)CC(C)(C)C  251
CN(CS(C)(=O)=O)C(=O)[CH]C(C)(C)C   CN(CS(C)(=O)=O)C(=O)[CH-]C(C)(C)C   220
CN([CH]S(C)(=O)=O)C(=O)CC1CC1      CN([CH-]S(C)(=O)=O)C(=O)CC1CC1      230
[CH2]S(=O)(=O)CN(C)C(=O)CC1CC1     [CH2-]S(=O)(=O)CN(C)C(=O)CC1CC1     227
CN(CS(C)(=O)=O)C(=O)[CH]C1CC1      CN(CS(C)(=O)=O)C(=O)[CH-]C1CC1      197